Reaction enthalpies from bond strengths, computed (gas phase, 298.15 K, bond dissociation enthalpies in kJ/mol, ±2 kJ/mol)

N#Cc1cccnc1ON=O + water (O) → N#CO + 2-nitrosooxypyridine (O=NOc1ccccn1)
Broken: C-C in N#Cc1cccnc1ON=O 556.6, O-H in water (O) 496.4
Formed: C-O in N#CO 491.9, C-H in 2-nitrosooxypyridine (O=NOc1ccccn1) 480.0
ΔH = 1053.0 - 971.9 = 81.1 kJ/mol

N#Cc1ncccc1C(F)(F)F + water (O) → OC(F)(F)F + 2-cyanopyridine (N#Cc1ccccn1)
Broken: C-C in N#Cc1ncccc1C(F)(F)F 448.7, O-H in water (O) 496.4
Formed: C-O in OC(F)(F)F 479.6, C-H in 2-cyanopyridine (N#Cc1ccccn1) 479.4
ΔH = 945.1 - 959.0 = -13.9 kJ/mol